Geometry (computed, gas phase, Å, at the energy minimum)

43
C14H24N2O3
H 0.0003 0.9818 2.7163
H -1.8631 -1.0938 1.7795
O -0.4553 -3.3099 -3.3334
N 0.3806 -2.8362 -2.3120
H -0.2878 -4.2546 -3.3192
H 2.6893 2.0113 -1.1292
C 2.1774 1.3938 2.8170
H 2.1900 -0.0563 -2.6465
O -0.9254 1.6979 0.3222
H 3.7753 0.6193 -1.1917
C 0.9990 0.6613 0.8272
H 4.1023 1.5061 1.7382
H -3.3895 1.1044 -1.6082
C 3.0383 1.6452 1.5539
C -2.6331 -1.4121 -0.8498
H 1.7592 -1.6135 -0.7324
H -0.0908 -1.2075 0.6160
C -2.4225 -0.1061 -0.0874
H -0.9764 0.7094 -1.4809
H 1.8802 2.3353 3.2723
H -2.5501 -1.2677 -1.9276
C 0.2840 -1.5715 -2.2084
C -1.0371 0.4713 -0.4142
O 0.5001 1.9316 0.3856
H -4.4772 0.5129 -0.3489
C 2.4867 0.6627 0.5239
H -3.5801 -0.7556 1.6064
H 1.0174 -0.4579 2.6617
H -3.6341 -1.7925 -0.6430
C -3.4778 0.9058 -0.5391
H -2.4582 0.5576 1.9809
H 2.8444 -0.3402 0.7790
N 1.7595 0.2558 -1.7881
H 2.8911 2.6624 1.1916
C -2.5822 -0.3611 1.4111
C 0.9435 0.5847 2.3471
H -1.9164 -2.1790 -0.5555
C 2.7587 0.9390 -0.9441
C 1.0741 -0.8667 -1.1553
C 0.1944 -0.3516 0.0043
H 2.7371 0.8368 3.5666
H -0.3551 -1.0023 -2.8785
H -3.3709 1.8497 -0.0076

Structure: CC(C)(C)[C@H]1OO[C@]23CCC[C@@H]2CN[C@H](/C=N/O)[C@H]13

43
C14H24N2O3
H 2.5209 0.6006 -0.4649
C 0.2720 0.7047 -2.3355
C 0.0571 -1.3243 -0.7711
O -4.6547 0.5753 -0.7632
H -2.0017 1.1363 2.6848
H 0.5592 1.5904 2.1714
N -3.4239 1.0558 -0.2934
H 3.9301 0.7155 1.4172
O 1.7270 -1.2906 0.9372
H 1.3178 0.9063 -2.1218
H -0.3467 1.3135 -1.6747
C -1.4254 0.4478 0.8431
H 1.9161 -1.4477 -2.8385
C 0.8720 -1.5916 -3.1078
C -0.3073 -0.5213 0.4841
H -1.1722 1.4701 0.5427
H -1.5790 -0.7199 -3.7269
N -1.5717 0.2985 2.3194
C -1.4960 -1.0065 -2.6780
H 0.0744 1.0260 -3.3592
H -1.7755 -2.0580 -2.5960
C 2.9864 1.2228 1.6004
H 2.4069 1.3210 3.7347
C 2.0075 0.9945 0.4055
C 1.0371 -0.0303 0.9935
H 3.2029 2.2832 1.7184
C 2.2932 0.6606 2.8769
H 2.6918 -0.3183 3.1400
H -0.5000 -1.3389 1.1835
H 0.7328 -1.2813 -4.1441
H -5.0546 1.3610 -1.1419
C -0.3474 -0.0189 3.1007
H -0.4882 -2.2727 -0.7540
C -0.0580 -0.7780 -2.2039
C 0.8580 0.5567 2.3895
H 0.6481 -2.6573 -3.0405
H 1.4978 1.9168 0.1270
H -0.2592 -1.0979 3.2348
H -0.4737 0.4163 4.0912
H -3.1574 -0.8845 0.3537
O 1.4565 -1.6448 -0.4765
C -2.7582 0.1226 0.2593
H -2.2148 -0.4135 -2.1170

Structure: CC(C)(C)[C@H]1OO[C@]23CCC[C@@H]2CN[C@H](/C=N/O)[C@@H]13

47
C14H25ClN4OSSi
H -4.1777 0.1259 -0.6079
C -0.1524 -0.6371 1.8570
N 4.6632 1.7000 1.1046
H -0.7125 1.0142 -1.9997
S 1.2002 1.8193 0.0326
C 4.0650 0.5409 1.2733
H -0.4194 -0.9358 2.8721
N 5.1055 2.0673 2.3325
H -0.4172 -1.4577 1.1905
H 3.8827 1.1069 -1.2488
H 0.7960 -0.9190 -2.3174
H -1.0400 2.6702 2.2872
C -2.3955 0.4137 1.5912
C -3.7249 0.0830 -1.5958
H -2.6650 0.1868 2.6236
H -0.8621 1.4148 3.5149
H -2.9540 1.2997 1.2848
C -0.5379 1.1841 0.0850
C -1.7468 -1.2201 -3.4449
Cl -3.0854 -2.1871 -4.1531
C 1.7544 0.7242 -1.3175
H 3.7967 -0.6097 3.0359
H 0.9171 -1.1163 -0.5725
C 3.2040 0.2666 -1.1123
H -3.5901 1.1077 -1.9478
C -2.1553 -2.4854 -0.7571
Si -2.1003 -0.8334 -1.6219
H -1.1734 -2.9620 -0.7800
H -1.1738 2.0587 -0.0690
H -1.6623 -0.3178 -4.0490
H -2.8507 -3.1351 -1.2910
C -0.5373 1.7301 2.5228
H 0.9273 -0.4989 1.8166
H 0.5352 1.9161 2.5622
H -2.7216 -0.4251 0.9828
H 1.7142 1.2844 -2.2530
C -0.6382 0.2882 -1.1737
H -0.8434 -1.8094 -3.5859
C 3.4096 -0.3157 0.2587
H 3.4352 -0.5068 -1.8461
O 3.0620 -1.4339 0.5820
C 0.7222 -0.3928 -1.3631
N 4.1445 0.2102 2.5683
H -4.4262 -0.4106 -2.2692
C -0.8879 0.6490 1.4957
H -2.4773 -2.4303 0.2811
N 4.7938 1.1779 3.2212

Structure: CC(C)(C)[C@H]1S[C@@H](CC(=O)c2nnn[nH]2)C[C@H]1[Si](C)(C)CCl

47
C14H25ClN4OSSi
C 1.1993 2.6187 0.1712
H -2.3452 -2.0350 0.6655
O 2.1624 -3.3372 -2.3340
C -2.9857 0.1121 2.2377
H -2.8188 1.0934 2.6859
N 3.5371 -0.1563 -4.4528
H -3.7869 -0.3773 2.7924
H 1.2126 3.7080 0.1050
C -1.7150 -0.7387 2.2979
Cl -1.6853 1.2213 -3.1642
C 0.0755 -0.8798 -0.6726
N 3.0719 -1.3028 -3.9546
C 2.4501 -2.2989 -1.7760
Si -0.4059 1.9549 -0.5179
H 1.3311 2.3442 1.2190
H 0.1581 -0.6925 -1.7471
H 1.8648 -2.9736 0.1238
C -0.7772 0.1824 0.0239
H -1.9886 3.0059 1.0725
H 1.9803 0.0456 -0.2850
C 2.3043 -2.0711 -0.2983
H 2.8568 -2.0947 -4.5375
H 0.6274 1.4490 -2.7526
C -0.5921 0.0207 1.5540
H 2.0625 2.2432 -0.3806
C -1.9909 -2.1118 1.6942
S 1.0600 -0.7560 1.7793
H -0.4455 -1.5446 3.8700
H -1.0947 -2.7315 1.7099
H -0.3619 -1.8734 -0.5476
H -1.6636 4.0712 -0.2931
H -2.7645 -2.6177 2.2729
C -1.3183 -0.9004 3.7653
H -1.8280 0.0198 -0.2300
H 3.2998 -1.9289 0.1294
C 2.9582 -1.1866 -2.6248
N 3.3491 0.0241 -2.2846
C -1.8386 3.0328 -0.0079
H -2.7617 2.7012 -0.4842
N 3.7023 0.6373 -3.4428
H -0.5286 1.0015 2.0383
C -0.2501 1.9881 -2.3979
H -0.1934 3.0038 -2.7851
C 1.4352 -0.8499 0.0034
H -3.3331 0.2604 1.2152
H -1.0877 0.0672 4.2154
H -2.1376 -1.3481 4.3290

Structure: CC(C)(C)[C@H]1S[C@@H](CC(=O)c2nnn[nH]2)C[C@@H]1[Si](C)(C)CCl